# Isomers (calculated, gas phase, 298.15 K)

## C7H12O2S (±1.9 kJ/mol)

| isomer | relative enthalpy (kJ/mol) |
| --- | --- |
| O[C@@]12CCCC[C@@H]1OCS2 | 0.0 |
| C1OC[C@@H]2CCSC[C@H]2O1 | 25.4 |
| O=C(CO)SCC1CCC1 | 68.9 |
| C=C(C)/C=C(\C)S(C)(=O)=O | 108.2 |
| C=C(C)[C@@H]1C[C@H]1S(C)(=O)=O | 134.6 |
| C#CC(CSC)(OC)OC | 267.4 |

## C17H28ClNO (±1.3 kJ/mol)

| isomer | relative enthalpy (kJ/mol) |
| --- | --- |
| ClC1(/C=N/[C@@H]2COCC[C@@H]3CCCC[C@@H]32)CCCCC1 | 0.0 |
| ClC1(/C=N/[C@@H]2COCC[C@H]3CCCC[C@@H]32)CCCCC1 | 0.2 |
| ClC1(/C=N/[C@@H]2COCC[C@@H]3CCCC[C@H]32)CCCCC1 | 11.2 |
| ClC1(/C=N\[C@@H]2COCC[C@H]3CCCC[C@@H]32)CCCCC1 | 31.9 |

## C14H19N3O2 (±1.2 kJ/mol)

| isomer | relative enthalpy (kJ/mol) |
| --- | --- |
| O=C(O[C@@H]1CCc2ccnnc2C1)[C@@H]1CCCCN1 | 0.0 |
| O=C(O[C@@H]1CCc2ccnnc2C1)[C@H]1CCCCN1 | 4.2 |

## C11H10BFO3 (±1.1 kJ/mol)

| isomer | relative enthalpy (kJ/mol) |
| --- | --- |
| C=C/C=C(\B(O)O)C(=O)c1ccc(F)cc1 | 0.0 |
| C=C/C=C(/B(O)O)C(=O)c1ccc(F)cc1 | 4.1 |

## C10H16OS (±2 kJ/mol)

| isomer | relative enthalpy (kJ/mol) |
| --- | --- |
| CC(C)(C)COCc1cccs1 | 0.0 |
| C=C[C@@H](S/C=C/C(C)=O)C(C)C | 55.5 |
| C=C[C@@H](C=O)S/C=C/C(C)(C)C | 92.0 |
| S=C(CC1CCC1)OCC1CC1 | 152.3 |
| C=C[C@@H](OC/C=C/C1CC1)SC | 215.3 |

## C11H18N6S2 (±1.2 kJ/mol)

| isomer | relative enthalpy (kJ/mol) |
| --- | --- |
| C[C@@H]1CNCC[C@@H]2SCS[C@@H](/C=N/c3nnn[nH]3)[C@@H]12 | 0.0 |
| C[C@@H]1CNCC[C@@H]2SCS[C@@H](/C=N/c3nnn[nH]3)[C@H]12 | 2.7 |
| C[C@@H]1CNCC[C@@H]2SCS[C@H](/C=N\c3nnn[nH]3)[C@@H]12 | 6.8 |
| C[C@@H]1CNCC[C@@H]2SCS[C@@H](/C=N\c3nnn[nH]3)[C@@H]12 | 14.1 |

## C12H14N8OS (±4 kJ/mol)

| isomer | relative enthalpy (kJ/mol) |
| --- | --- |
| C[C@@](CO)(Sc1nnn[nH]1)c1c(NN)ccc2nccnc12 | 0.0 |
| O=C(Cn1nnnc1/N=C/[C@@H]1CCNCS1)c1ccnnc1 | 88.2 |

## C14H19NO2 (±3 kJ/mol)

| isomer | relative enthalpy (kJ/mol) |
| --- | --- |
| CC(C)[C@@H]1CC[C@@H](c2ccc([N+](=O)[O-])cc2)C1 | 0.0 |
| CC(C)(C)[C@@H]1CC[C@H]1c1ccc([N+](=O)[O-])cc1 | 62.4 |